**Calculated isomers (gas phase, 298.15 K, ±1 kJ/mol)**

**C4H7FO**

isomer: relative enthalpy (kJ/mol)
C=CCOCF: 59.5
C/C(=C/O)CF: 19.4
OC1(F)CCC1: 0.0

**C7H10O**

C#C[C@H]1C[C@@H]1CCO: 0.7
C#C[C@H]1C[C@H]1CCO: 0.0